Relaxed molecules, computed positions (Å). Atoms in the order of the SMILES, hydrogens last

C/N=C(/C#N)COC(C)=O:

atom,x (Å),y (Å),z (Å)
C1,-2.269,0.532,-1.504
N2,-1.620,-0.766,-1.383
C3,-0.950,-1.014,-0.333
C4,-0.279,-2.300,-0.260
N5,0.283,-3.305,-0.144
C6,-0.756,-0.142,0.887
O7,0.621,-0.095,1.261
C8,1.393,0.655,0.438
C9,2.829,0.596,0.851
O10,0.941,1.266,-0.495
H11,-3.052,0.654,-0.755
H12,-2.725,0.596,-2.487
H13,-1.540,1.336,-1.394
H14,-1.133,0.860,0.706
H15,-1.264,-0.586,1.740
H16,3.177,-0.433,0.779
H17,3.417,1.237,0.205
H18,2.927,0.907,1.888

Angles: C1–N2–C3 119°, N2–C3–C4 117°, N2–C3–C6 128°, C4–C3–C6 114°, C3–C4–N5 177°, C3–C6–O7 111°, C6–O7–C8 114°, O7–C8–C9 111°, O7–C8–O10 123°, C9–C8–O10 127°

N2=C3 Z: C1 and C6 on the same side

N[SiH2]OCC=O:

atom,x (Å),y (Å),z (Å)
N1,-0.156,-2.178,0.490
Si2,-0.169,-1.082,-0.799
O3,-0.945,0.362,-0.569
C4,-0.319,1.565,-0.271
C5,0.665,1.480,0.864
O6,1.003,0.442,1.376
H7,0.273,-1.945,1.368
H8,-0.865,-2.884,0.577
H9,1.199,-0.736,-1.229
H10,-0.926,-1.750,-1.868
H11,-1.074,2.309,-0.004
H12,0.229,1.973,-1.131
H13,1.085,2.445,1.196

Angles: N1–Si2–O3 118°, Si2–O3–C4 125°, O3–C4–C5 114°, C4–C5–O6 124°

COCc1nccc(CO)n1:

atom,x (Å),y (Å),z (Å)
C1,-0.595,1.260,2.541
O2,0.670,0.634,2.472
C3,0.586,-0.692,2.037
C4,0.233,-0.864,0.576
N5,-0.189,-2.077,0.227
C6,-0.460,-2.256,-1.070
C7,-0.328,-1.246,-2.004
C8,0.111,-0.014,-1.532
C9,0.303,1.179,-2.434
O10,0.701,2.320,-1.726
N11,0.397,0.175,-0.246
H12,-1.030,1.394,1.549
H13,-0.442,2.234,2.997
H14,-1.283,0.677,3.160
H15,1.568,-1.138,2.197
H16,-0.139,-1.265,2.623
H17,-0.799,-3.243,-1.356
H18,-0.560,-1.403,-3.047
H19,1.051,0.920,-3.191
H20,-0.636,1.377,-2.958
H21,0.840,2.031,-0.813

Angles: C1–O2–C3 112°, O2–C3–C4 115°, C3–C4–N5 116°, C3–C4–N11 119°, N5–C4–N11 126°, C4–N5–C6 116°, N5–C6–C7 123°, C6–C7–C8 117°, C7–C8–C9 123°, C7–C8–N11 121°, C9–C8–N11 116°, C8–C9–O10 112°, C4–N11–C8 117°

CN(C)/C(=C\CCl)C1CC1:

atom,x (Å),y (Å),z (Å)
C1,-1.289,-1.263,-1.155
N2,-0.745,0.072,-0.969
C3,-0.160,0.576,-2.207
C4,0.118,0.227,0.152
C5,0.225,1.420,0.762
C6,-0.620,2.590,0.428
Cl7,0.304,3.844,-0.498
C8,0.905,-0.959,0.580
C9,0.345,-1.908,1.614
C10,1.537,-1.055,1.936
H11,-0.537,-2.004,-1.451
H12,-1.769,-1.603,-0.242
H13,-2.042,-1.215,-1.941
H14,0.678,-0.046,-2.552
H15,0.197,1.593,-2.066
H16,-0.924,0.578,-2.985
H17,0.967,1.548,1.536
H18,-0.965,3.107,1.319
H19,-1.459,2.304,-0.195
H20,1.450,-1.440,-0.224
H21,0.488,-2.966,1.460
H22,-0.594,-1.628,2.070
H23,1.389,-0.240,2.627
H24,2.502,-1.535,1.998

Angles: C1–N2–C3 111°, C1–N2–C4 115°, C3–N2–C4 113°, N2–C4–C5 120°, N2–C4–C8 117°, C5–C4–C8 122°, C4–C5–C6 124°, C5–C6–Cl7 112°, C4–C8–C9 120°, C4–C8–C10 122°, C9–C8–C10 60°, C8–C9–C10 60°, C8–C10–C9 60°

C4=C5 Z: N2 and C6 on the same side

CCCC(=O)c1ccc(N)cc1:

atom,x (Å),y (Å),z (Å)
C1,0.812,3.252,2.786
C2,-0.226,2.737,1.801
C3,0.214,1.441,1.145
C4,-0.801,0.893,0.162
O5,-1.845,1.481,-0.049
C6,-0.492,-0.382,-0.537
C7,0.701,-1.080,-0.349
C8,0.948,-2.266,-1.025
C9,0.000,-2.785,-1.910
N10,0.215,-3.999,-2.546
C11,-1.200,-2.088,-2.100
C12,-1.437,-0.906,-1.425
H13,1.764,3.443,2.288
H14,0.489,4.180,3.252
H15,0.995,2.525,3.579
H16,-1.179,2.576,2.305
H17,-0.419,3.482,1.028
H18,1.162,1.582,0.618
H19,0.407,0.675,1.903
H20,1.454,-0.703,0.328
H21,1.877,-2.797,-0.867
H22,1.179,-4.267,-2.649
H23,-0.315,-4.143,-3.387
H24,-1.943,-2.485,-2.780
H25,-2.360,-0.364,-1.570

Angles: C1–C2–C3 112°, C2–C3–C4 113°, C3–C4–O5 121°, C3–C4–C6 118°, O5–C4–C6 121°, C4–C6–C7 123°, C4–C6–C12 119°, C7–C6–C12 118°, C6–C7–C8 121°, C7–C8–C9 120°, C8–C9–N10 121°, C8–C9–C11 119°, N10–C9–C11 120°, C9–C11–C12 120°, C6–C12–C11 121°

CC(=O)N/C=C\C=N\S(C)(=O)=O:

atom,x (Å),y (Å),z (Å)
C1,-2.762,-1.880,-0.206
C2,-1.897,-1.643,-1.411
O3,-2.074,-2.162,-2.488
N4,-0.834,-0.773,-1.181
C5,0.044,-0.434,-2.162
C6,1.066,0.444,-2.004
C7,1.353,1.139,-0.784
N8,0.700,0.921,0.314
S9,1.117,1.874,1.619
C10,1.689,0.645,2.742
O11,2.213,2.738,1.297
O12,-0.097,2.423,2.127
H13,-2.255,-2.572,0.468
H14,-3.699,-2.324,-0.525
H15,-2.949,-0.955,0.337
H16,-0.702,-0.331,-0.277
H17,-0.147,-0.917,-3.110
H18,1.689,0.657,-2.858
H19,2.147,1.885,-0.794
H20,1.943,1.170,3.659
H21,2.566,0.162,2.322
H22,0.890,-0.067,2.918

Angles: C1–C2–O3 124°, C1–C2–N4 114°, O3–C2–N4 122°, C2–N4–C5 122°, N4–C5–C6 124°, C5–C6–C7 124°, C6–C7–N8 123°, C7–N8–S9 116°, N8–S9–C10 100°, N8–S9–O11 111°, N8–S9–O12 107°, C10–S9–O11 108°, C10–S9–O12 109°, O11–S9–O12 120°

C5=C6 Z: N4 and C7 on the same side
C7=N8 E: C6 and S9 on opposite sides

Br[C@@H]1CC[C@@H]([C@H]2CO2)CC1:

atom,x (Å),y (Å),z (Å)
Br1,0.055,-4.115,0.242
C2,0.355,-2.234,-0.213
C3,0.981,-1.512,0.962
C4,1.203,-0.042,0.608
C5,-0.098,0.631,0.177
C6,0.144,2.066,-0.189
C7,-0.815,3.118,0.134
O8,0.387,2.962,0.897
C9,-0.730,-0.127,-0.987
C10,-0.954,-1.599,-0.640
H11,1.050,-2.274,-1.051
H12,1.919,-1.989,1.241
H13,0.309,-1.589,1.821
H14,1.928,0.032,-0.208
H15,1.626,0.489,1.462
H16,-0.791,0.620,1.025
H17,0.803,2.226,-1.038
H18,-1.724,2.854,0.662
H19,-0.858,4.017,-0.468
H20,-0.073,-0.056,-1.860
H21,-1.679,0.334,-1.268
H22,-1.668,-1.680,0.183
H23,-1.373,-2.136,-1.490

Angles: Br1–C2–C3 110°, Br1–C2–C10 110°, C3–C2–C10 112°, C2–C3–C4 110°, C3–C4–C5 111°, C4–C5–C6 111°, C4–C5–C9 110°, C6–C5–C9 111°, C5–C6–C7 122°, C5–C6–O8 116°, C7–C6–O8 59°, C6–C7–O8 59°, C6–O8–C7 61°, C5–C9–C10 111°, C2–C10–C9 110°

C5 [C@@H]: H16, C6, C9 clockwise seen from C4

N#CC/C=N\C(=O)Cc1ccco1:

atom,x (Å),y (Å),z (Å)
N1,-2.745,2.144,0.303
C2,-1.611,2.259,0.117
C3,-0.175,2.380,-0.133
C4,0.233,1.563,-1.339
N5,1.176,0.721,-1.387
C6,1.986,0.463,-0.267
O7,2.787,1.262,0.152
C8,1.840,-0.943,0.284
C9,0.425,-1.387,0.352
C10,-0.254,-2.453,-0.134
C11,-1.621,-2.277,0.262
C12,-1.667,-1.114,0.953
O13,-0.425,-0.554,1.023
H14,0.373,2.079,0.755
H15,0.053,3.429,-0.332
H16,-0.338,1.737,-2.248
H17,2.385,-1.618,-0.378
H18,2.324,-0.954,1.259
H19,0.163,-3.260,-0.710
H20,-2.453,-2.924,0.053
H21,-2.458,-0.557,1.419

Angles: N1–C2–C3 179°, C2–C3–C4 111°, C3–C4–N5 126°, C4–N5–C6 121°, N5–C6–O7 123°, N5–C6–C8 114°, O7–C6–C8 123°, C6–C8–C9 113°, C8–C9–C10 134°, C8–C9–O13 116°, C10–C9–O13 110°, C9–C10–C11 106°, C10–C11–C12 106°, C11–C12–O13 110°, C9–O13–C12 107°

C4=N5 Z: C3 and C6 on the same side